**Calculated conformers of N#CCCC#Cc1ccco1 (isolated molecules, atoms numbered as in the SMILES, hydrogens last, ±0.1 kcal/mol)**

| conformer | shape | ΔE (kcal/mol) |
| --- | --- | --- |
| 1 | C2-C3-C4-C5 179° | 0.00 |
| 2 | C2-C3-C4-C5 62° | 0.41 |